Reaction enthalpies from bond strengths (calculated, gas phase, 298.15 K, bond dissociation enthalpies in kJ/mol, from a machine-learned potential, ±2 kJ/mol)

O=CC1CCC(C(F)(F)F)C(Br)C1 + hydrogen chloride, Cl → O=CC1CCC(C(F)(F)F)C(Cl)C1 + hydrogen bromide, Br: ΔH 7.0 kJ/mol
  broken: C-Br in O=CC1CCC(C(F)(F)F)C(Br)C1 288.8, Cl-H in hydrogen chloride, Cl 431.1
  formed: C-Cl in O=CC1CCC(C(F)(F)F)C(Cl)C1 348.2, Br-H in hydrogen bromide, Br 364.7